Distorted molecules: calculated forces (eV/Å, ±0.009) and positions (Å); atoms in the order of the SMILES, hydrogens last

# CC[C@@H](Br)Oc1ccccc1

Energy above the relaxed shape: 0.69 eV

Forces:
C1 0.03 -0.02 -0.03
C2 -0.02 0.00 0.03
C3 -0.02 0.02 -0.03
Br4 -0.01 0.00 0.00
O5 0.00 -0.05 -0.04
C6 -0.19 0.12 -0.37
C7 0.01 0.02 0.02
C8 0.14 -0.46 -0.13
C9 0.28 -1.97 -1.38
C10 1.36 5.76 9.71
C11 -0.84 -0.19 -2.41
H12 0.00 0.00 0.01
H13 -0.02 0.02 0.01
H14 -0.01 0.00 0.00
H15 0.01 -0.01 -0.02
H16 0.01 0.00 0.01
H17 0.01 0.00 0.01
H18 0.00 0.01 0.01
H19 -0.02 -0.03 -0.07
H20 -0.09 0.24 0.05
H21 -0.74 -3.40 -5.59
H22 0.10 -0.06 0.21

Positions:
C1 0.05 -2.05 2.48
C2 1.14 -0.98 2.43
C3 0.79 0.11 1.44
Br4 2.18 1.52 1.54
O5 0.73 -0.44 0.18
C6 0.07 0.24 -0.82
C7 -0.41 1.54 -0.71
C8 -1.07 2.11 -1.79
C9 -1.23 1.41 -2.98
C10 -0.75 0.05 -3.19
C11 -0.09 -0.48 -2.01
H12 -0.06 -2.53 1.51
H13 -0.91 -1.63 2.77
H14 0.32 -2.81 3.21
H15 2.09 -1.41 2.14
H16 1.27 -0.51 3.40
H17 -0.13 0.63 1.70
H18 -0.26 2.11 0.19
H19 -1.44 3.12 -1.71
H20 -1.74 1.87 -3.82
H21 -0.86 -0.45 -4.00
H22 0.30 -1.48 -2.07

# O=Cc1ncccc1O

Energy above the relaxed shape: 0.43 eV

Forces:
O1 -0.25 -0.41 -0.34
C2 0.11 -0.85 -0.34
C3 -1.94 7.90 2.70
N4 1.35 -4.49 -1.39
C5 -0.70 -0.70 -0.74
C6 0.51 -0.48 0.07
C7 0.02 0.67 0.32
C8 0.37 -1.48 -0.49
O9 0.40 -0.24 0.11
H10 0.18 0.07 0.13
H11 -0.04 0.03 -0.01
H12 0.04 -0.02 0.01
H13 -0.01 -0.02 -0.02
H14 -0.04 0.01 -0.02

Positions:
O1 1.51 1.89 1.75
C2 1.66 0.76 1.29
C3 0.70 0.01 0.40
N4 1.00 -1.13 0.01
C5 0.14 -1.76 -0.77
C6 -1.08 -1.20 -1.17
C7 -1.41 0.07 -0.75
C8 -0.51 0.76 0.07
O9 -0.82 1.99 0.49
H10 2.56 0.17 1.51
H11 0.42 -2.76 -1.09
H12 -1.74 -1.76 -1.81
H13 -2.34 0.55 -1.04
H14 -0.07 2.29 1.05